Calculated isomers (gas phase, 298.15 K)

C9H14OSSi (±2 kJ/mol)

isomer: relative enthalpy (kJ/mol)
C[Si](C)(C)O/C=C\c1cccs1: 0.0
CSCO[SiH2]c1ccc(C)cc1: 58.8
C[Si](C)(C)C(=O)Cc1cccs1: 97.2
C[Si](C)(C)CC(=S)c1ccco1: 120.0
C[Si](C)(C)[C@@H]1O[C@H]1c1cccs1: 184.3

C4H5F2NS (±0.8 kJ/mol)

FC(F)/C=C/C=N/S: 0.0
FC(F)/C=C/C=N\S: 6.8
FC(F)/C=C\C=N\S: 10.2
FC(F)/C=C\C=N/S: 16.9

C9H15NO2 (±0.9 kJ/mol)

CC(=O)N/C=C(\O)CC1CCC1: 0.0
CC(=O)N/C=C(/O)CC1CCC1: 25.7

C4H6FNO2 (±0.8 kJ/mol)

O=C(CO)/N=C/CF: 0.0
O=C(CO)/N=C\CF: 0.3